**Reaction enthalpies from bond strengths, computed (gas phase, 298.15 K, bond dissociation enthalpies in kJ/mol, machine-learned potential, ±2 kJ/mol)**

Oc1cccc(CCF)c1 + CCl -> CCCF + Oc1cccc(Cl)c1; broken C-C in Oc1cccc(CCF)c1 433.9, C-Cl in CCl 349.7; formed C-C in CCCF 379.6, C-Cl in Oc1cccc(Cl)c1 404.8; ΔH 783.6 - 784.4 = -0.8 kJ/mol

SCCc1cccc(Br)c1 + N -> Nc1cccc(CCS)c1 + Br; broken C-Br in SCCc1cccc(Br)c1 343.6, N-H in N 448.6; formed C-N in Nc1cccc(CCS)c1 436.1, Br-H in Br 364.7; ΔH 792.2 - 800.8 = -8.6 kJ/mol